Conformers, calculated (gas phase, atoms numbered as in the SMILES, hydrogens last, ±0.1 kcal/mol)

CN1[C@H]2SCC[C@H]2N[C@@H]1C(C)(C)C:

conformer: shape; ΔE (kcal/mol)
1: N8-C9-C10-C11 -178°; 0.00
2: N8-C9-C10-C11 59°; 3.61
3: N8-C9-C10-C11 -51°; 5.07
4: N8-C9-C10-C11 61°; 5.10
5: N8-C9-C10-C11 172°; 6.23

C[P@](CNS(=O)(=O)c1ccccc1)c1nnco1:

conformer: shape | ΔE (kcal/mol)
1: C1-P2-C3-N4 -48°; P2-C3-N4-S5 157°; C3-N4-S5-O6 -51°; N4-S5-C8-C9 82°; C1-P2-C14-N15 109°; hydrogen bond N4-H···N15 2.17 Å | 0.00
2: C1-P2-C3-N4 -48°; P2-C3-N4-S5 153°; C3-N4-S5-O6 178°; N4-S5-C8-C9 81°; C1-P2-C14-N15 110°; hydrogen bond N4-H···N15 2.19 Å | 0.01
3: C1-P2-C3-N4 -168°; P2-C3-N4-S5 -162°; C3-N4-S5-O6 51°; N4-S5-C8-C9 -76°; C1-P2-C14-N15 121°; hydrogen bond N4-H···N15 2.19 Å | 1.78
4: C1-P2-C3-N4 -47°; P2-C3-N4-S5 142°; C3-N4-S5-O6 28°; N4-S5-C8-C9 -78°; C1-P2-C14-N15 108°; hydrogen bond N4-H···N15 2.26 Å | 1.80
5: C1-P2-C3-N4 76°; P2-C3-N4-S5 -155°; C3-N4-S5-O6 -177°; N4-S5-C8-C9 88°; C1-P2-C14-N15 113° | 3.47

CC(C)N1CCN(CO)CC1:

1: C1-C2-N4-C5 55°; C6-N7-C8-O9 -168°; N7-C8-O9-H25 52°; C2 on N4 equatorial; C8 on N7 equatorial | 0.00
2: C1-C2-N4-C5 54°; C6-N7-C8-O9 60°; N7-C8-O9-H25 73°; C2 on N4 equatorial; C8 on N7 equatorial | 0.15
3: C1-C2-N4-C5 -59°; C6-N7-C8-O9 -168°; N7-C8-O9-H25 52°; C2 on N4 equatorial; C8 on N7 equatorial | 0.19
4: C1-C2-N4-C5 -59°; C6-N7-C8-O9 63°; N7-C8-O9-H25 -179°; C2 on N4 equatorial; C8 on N7 equatorial | 1.42
5: C1-C2-N4-C5 -53°; C6-N7-C8-O9 61°; N7-C8-O9-H25 20°; hydrogen bond O9-H···N4 1.92 Å | 4.62

NCc1ncc(C(N)=O)nn1:

1: H12-N1-C2-C3 54°; N1-C2-C3-N4 -51°; C5-C6-C7-N8 180°; C6-C7-N8-H17 1° | 0.00
2: H12-N1-C2-C3 -58°; N1-C2-C3-N4 42°; C5-C6-C7-N8 180°; C6-C7-N8-H17 1° | 0.69